Conformers, computed (gas phase, atoms numbered as in the SMILES, hydrogens last, machine-learned potential, ±0.4 kJ/mol)

Cc1ccc([C@@H]2CC[C@H]2CO)cc1

conformer,shape,energy above the lowest (kJ/mol)
1,C4-C5-C6-C7 52°; C8-C9-C10-O11 175°; C9-C10-O11-H27 -47°,0.00
2,C4-C5-C6-C7 -129°; C8-C9-C10-O11 51°; C9-C10-O11-H27 -180°,1.20
3,C4-C5-C6-C7 53°; C8-C9-C10-O11 -70°; C9-C10-O11-H27 -179°,3.38
4,C4-C5-C6-C7 171°; C8-C9-C10-O11 175°; C9-C10-O11-H27 58°,3.92
5,C4-C5-C6-C7 -45°; C8-C9-C10-O11 -65°; C9-C10-O11-H27 -61°,5.92

Cc1ccc([C@@H]2CC[C@@H]2Cc2ccccc2)cc1

conformer,shape,energy above the lowest (kJ/mol)
1,C4-C5-C6-C7 -173°; C8-C9-C10-C11 -177°; C9-C10-C11-C12 -57°,0.00
2,C4-C5-C6-C7 33°; C8-C9-C10-C11 -178°; C9-C10-C11-C12 -65°,1.10
3,C4-C5-C6-C7 28°; C8-C9-C10-C11 -174°; C9-C10-C11-C12 -58°,1.31
4,C4-C5-C6-C7 -153°; C8-C9-C10-C11 -169°; C9-C10-C11-C12 131°,2.21
5,C4-C5-C6-C7 -9°; C8-C9-C10-C11 72°; C9-C10-C11-C12 -102°,2.22

Cc1ccc([C@@H]2CC[C@H]2Cc2ccccc2)cc1

conformer,shape,energy above the lowest (kJ/mol)
1,C4-C5-C6-C7 46°; C8-C9-C10-C11 163°; C9-C10-C11-C12 -111°,0.00
2,C4-C5-C6-C7 -127°; C8-C9-C10-C11 58°; C9-C10-C11-C12 -87°,2.04
3,C4-C5-C6-C7 -65°; C8-C9-C10-C11 175°; C9-C10-C11-C12 86°,2.20
4,C4-C5-C6-C7 -132°; C8-C9-C10-C11 -71°; C9-C10-C11-C12 -84°,2.41
5,C4-C5-C6-C7 50°; C8-C9-C10-C11 -70°; C9-C10-C11-C12 -84°,2.43

Cc1ccc([C@@H]2CC[C@@H]2N)cc1

conformer,shape,energy above the lowest (kJ/mol)
1,C4-C5-C6-C7 19°; C8-C9-N10-H24 -63°,0.00
2,C4-C5-C6-C7 35°; C8-C9-N10-H24 77°,3.00
3,C4-C5-C6-C7 -172°; C8-C9-N10-H24 69°,3.11
4,C4-C5-C6-C7 155°; C8-C9-N10-H24 63°,10.91
5,C4-C5-C6-C7 -157°; C8-C9-N10-H24 -162°,13.14

Cc1ccc([C@@H]2CC[C@H]2Oc2ccccc2)cc1

conformer,shape,energy above the lowest (kJ/mol)
1,C4-C5-C6-C7 47°; C8-C9-O10-C11 -173°; C9-O10-C11-C12 -5°,0.00
2,C4-C5-C6-C7 -136°; C8-C9-O10-C11 -173°; C9-O10-C11-C12 -3°,0.08
3,C4-C5-C6-C7 -136°; C8-C9-O10-C11 -173°; C9-O10-C11-C12 175°,0.09
4,C4-C5-C6-C7 -34°; C8-C9-O10-C11 -77°; C9-O10-C11-C12 -178°,2.74
5,C4-C5-C6-C7 -28°; C8-C9-O10-C11 -76°; C9-O10-C11-C12 0°,2.76

Cc1ccc([C@@H]2CC[C@H]2P(C)C)cc1

conformer,shape,energy above the lowest (kJ/mol)
1,C4-C5-C6-C7 52°; C8-C9-P10-C11 -77°,0.00
2,C4-C5-C6-C7 56°; C8-C9-P10-C11 171°,2.46
3,C4-C5-C6-C7 140°; C8-C9-P10-C11 48°,4.87
4,C4-C5-C6-C7 -151°; C8-C9-P10-C11 178°,6.95
5,C4-C5-C6-C7 -152°; C8-C9-P10-C11 40°,10.11